Conformers (calculated, isolated molecules, atoms numbered as in the SMILES, hydrogens last, ±0.4 kJ/mol):

O[C@H]1C[C@@H](OC(F)(F)F)[C@H]2CC[C@H]21

| conformer | shape | relative energy (kJ/mol) |
| --- | --- | --- |
| 1 | H14-O1-C2-C3 174°; C3-C4-O5-C6 -159°; C4-O5-C6-F7 -58° | 0.00 |
| 2 | H14-O1-C2-C3 -66°; C3-C4-O5-C6 -159°; C4-O5-C6-F7 -178° | 0.69 |
| 3 | H14-O1-C2-C3 176°; C3-C4-O5-C6 -94°; C4-O5-C6-F7 -65° | 1.38 |
| 4 | H14-O1-C2-C3 68°; C3-C4-O5-C6 -93°; C4-O5-C6-F7 177° | 2.00 |
| 5 | H14-O1-C2-C3 70°; C3-C4-O5-C6 -87°; C4-O5-C6-F7 180° | 2.21 |

C=C[C@H](O)CC(=O)CBr

| conformer | shape | relative energy (kJ/mol) |
| --- | --- | --- |
| 1 | C1-C2-C3-O4 1°; C2-C3-O4-H14 175°; C2-C3-C5-C6 -176°; C3-C5-C6-O7 -12°; C5-C6-C8-Br9 -74°; hydrogen bond O4-H···O7 2.10 Å | 0.00 |
| 2 | C1-C2-C3-O4 0°; C2-C3-O4-H14 172°; C2-C3-C5-C6 -177°; C3-C5-C6-O7 -3°; C5-C6-C8-Br9 73°; hydrogen bond O4-H···O7 2.15 Å | 2.16 |
| 3 | C1-C2-C3-O4 -129°; C2-C3-O4-H14 178°; C2-C3-C5-C6 -179°; C3-C5-C6-O7 -12°; C5-C6-C8-Br9 -76°; hydrogen bond O4-H···O7 2.08 Å | 2.59 |
| 4 | C1-C2-C3-O4 -120°; C2-C3-O4-H14 58°; C2-C3-C5-C6 180°; C3-C5-C6-O7 75°; C5-C6-C8-Br9 -69° | 2.72 |
| 5 | C1-C2-C3-O4 134°; C2-C3-O4-H14 171°; C2-C3-C5-C6 -179°; C3-C5-C6-O7 -10°; C5-C6-C8-Br9 -75°; hydrogen bond O4-H···O7 2.08 Å | 4.55 |

C/C(=C\c1ccc([N+](=O)[O-])cc1)CCl

| conformer | shape | relative energy (kJ/mol) |
| --- | --- | --- |
| 1 | C2-C3-C4-C5 -142°; C6-C7-N8-O9 0°; C1-C2-C13-Cl14 -64° | 0.00 |
| 2 | C2-C3-C4-C5 43°; C6-C7-N8-O9 0°; C1-C2-C13-Cl14 -179° | 4.17 |
| 3 | C2-C3-C4-C5 179°; C6-C7-N8-O9 179°; C1-C2-C13-Cl14 -65° | 4.96 |
| 4 | C2-C3-C4-C5 -91°; C6-C7-N8-O9 180°; C1-C2-C13-Cl14 179° | 9.72 |

COc1cc(C(C)(C)C)[nH]n1

| conformer | shape | relative energy (kJ/mol) |
| --- | --- | --- |
| 1 | C1-O2-C3-C4 179°; C4-C5-C6-C7 0° | 0.00 |
| 2 | C1-O2-C3-C4 1°; C4-C5-C6-C7 119° | 11.54 |
| 3 | C1-O2-C3-C4 -1°; C4-C5-C6-C7 180° | 11.54 |

COC(=O)CC(=O)c1nnn[nH]1

| conformer | shape | relative energy (kJ/mol) |
| --- | --- | --- |
| 1 | C1-O2-C3-O4 0°; O2-C3-C5-C6 -169°; C3-C5-C6-O7 -110°; C5-C6-C8-N9 8° | 0.00 |
| 2 | C1-O2-C3-O4 2°; O2-C3-C5-C6 16°; C3-C5-C6-O7 -114°; C5-C6-C8-N9 3° | 2.72 |
| 3 | C1-O2-C3-O4 -2°; O2-C3-C5-C6 -1°; C3-C5-C6-O7 105°; C5-C6-C8-N9 -6° | 2.98 |
| 4 | C1-O2-C3-O4 -3°; O2-C3-C5-C6 -82°; C3-C5-C6-O7 -3°; C5-C6-C8-N9 -1° | 3.90 |

CS[C@H]1C(=O)OC[C@@H]1[S@](C)=O

| conformer | shape | relative energy (kJ/mol) |
| --- | --- | --- |
| 1 | C1-S2-C3-C4 67°; C7-C8-S9-C10 -58° | 0.00 |
| 2 | C1-S2-C3-C4 64°; C7-C8-S9-C10 165° | 0.11 |
| 3 | C1-S2-C3-C4 74°; C7-C8-S9-C10 60° | 2.51 |
| 4 | C1-S2-C3-C4 168°; C7-C8-S9-C10 -59° | 5.83 |
| 5 | C1-S2-C3-C4 -51°; C7-C8-S9-C10 164° | 6.20 |